Acidities (computed, isolated molecules, 298.15 K, ±2 kJ/mol):

**O=C(C[SiH3])Cc1ccc(F)cc1**

ion formed: atom | deprotonation enthalpy (kJ/mol)
- O=C([CH-]c1ccc(F)cc1)C[SiH3]: C | 1436
- O=C([CH-][SiH3])Cc1ccc(F)cc1: C | 1455

**O=C(Cc1ccc(Cl)cc1)CC1CO1**

- O=C([CH-]c1ccc(Cl)cc1)CC1CO1: C | 1425
- O=C([CH-]C1CO1)Cc1ccc(Cl)cc1: C | 1462

**O=C(Cc1ccccc1)CC(F)(F)F**

- O=C([CH-]c1ccccc1)CC(F)(F)F: C | 1426
- O=C([CH-]C(F)(F)F)Cc1ccccc1: C | 1443

**O=C(Cc1ccccc1)Cc1ccccc1**

- O=C([CH-]c1ccccc1)Cc1ccccc1: C | 1450

**O=C(Cc1cccs1)CC1CC1**

- O=C([CH-]c1cccs1)CC1CC1: C | 1451
- O=C([CH-]C1CC1)Cc1cccs1: C | 1500

**O=C(O)CC(=O)CBr**

- O=C(O)[CH-]C(=O)CBr: C | 1356
- O=C([O-])CC(=O)CBr: O | 1382